Distorted molecules, calculated forces (kcal/mol/Å, ±0.2) and positions (Å). Atoms in the order of the SMILES, hydrogens last

O=C(CO)CCCO

Energy above the relaxed shape: 19.7 kcal/mol

O1: force (-71.7, 64.0, -11.8); at (-0.722, 1.353, -1.019)
C2: force (107.0, -70.5, 22.6); at (0.032, 0.467, -1.079)
C3: force (-34.8, -31.8, 21.3); at (0.329, -0.342, -2.315)
O4: force (-35.5, 35.6, -6.2); at (-0.401, 0.124, -3.367)
C5: force (29.9, -39.9, -29.9); at (0.956, 0.121, 0.089)
C6: force (39.3, -39.0, 90.0); at (0.454, 0.628, 1.377)
C7: force (-5.6, 24.6, 10.5); at (-0.810, -0.102, 1.848)
O8: force (70.7, -3.5, -15.5); at (-0.677, -1.486, 1.910)
H9: force (38.4, 5.5, -2.9); at (1.355, -0.356, -2.533)
H10: force (1.0, 11.8, -0.2); at (0.072, -1.404, -2.078)
H11: force (7.6, -14.2, -26.9); at (-0.955, 0.815, -2.910)
H12: force (-12.4, 26.5, 1.6); at (1.121, -1.003, 0.114)
H13: force (-24.7, 4.9, 4.8); at (2.002, 0.453, -0.171)
H14: force (-8.0, 2.1, 0.2); at (0.346, 1.704, 1.393)
H15: force (-29.5, 19.2, -47.9); at (1.228, 0.347, 2.259)
H16: force (5.1, 2.0, 1.7); at (-1.149, 0.304, 2.804)
H17: force (-34.8, 14.9, -27.0); at (-1.556, 0.097, 1.147)
H18: force (-41.7, -12.2, 15.7); at (-1.432, -1.918, 2.214)

Bond to hydrogen, length, relaxed length, force on H away from its neighbour:
C3–H9 1.049 1.095 38.1
C3–H10 1.118 1.095 -11.5
O4–H11 0.997 0.966 -26.4
C5–H12 1.136 1.091 -28.0
C5–H13 1.128 1.095 -22.6
C6–H14 1.082 1.090 2.9
C6–H15 1.207 1.089 -58.4
C7–H16 1.093 1.093 0.6
C7–H17 1.043 1.091 45.9
O8–H18 0.921 0.958 45.1

COP(=O)(CC1CCC1)OC

Energy above the relaxed shape: 24.0 kcal/mol

C1: force (-4.2, 11.5, 21.7); at (-2.697, -1.053, 0.034)
O2: force (-31.7, -18.1, 26.2); at (-1.746, 0.032, -0.049)
P3: force (48.6, 53.4, 1.8); at (-0.878, 0.110, -1.322)
O4: force (-20.7, -18.1, -34.4); at (-1.506, -0.346, -2.528)
C5: force (27.6, -2.7, -0.3); at (0.668, -0.626, -0.921)
C6: force (-49.6, -53.6, 29.8); at (1.445, -0.083, 0.285)
C7: force (16.2, -11.8, 4.0); at (0.764, -0.305, 1.704)
C8: force (-4.2, 39.3, -90.8); at (2.208, -0.475, 2.307)
C9: force (-13.6, 72.6, 33.6); at (2.711, -0.830, 0.791)
O10: force (-0.3, -41.0, -3.4); at (-0.476, 1.678, -1.319)
C11: force (24.9, 91.9, 80.5); at (-1.486, 2.537, -1.797)
H12: force (11.4, -6.4, -8.4); at (-2.242, -1.972, 0.372)
H13: force (-7.7, 7.1, 4.0); at (-3.366, -0.789, 0.835)
H14: force (1.7, -2.2, -10.1); at (-3.260, -1.166, -0.873)
H15: force (-2.4, 1.6, -11.4); at (1.332, -0.519, -1.773)
H16: force (2.6, -9.4, 9.4); at (0.450, -1.688, -0.885)
H17: force (19.5, 47.0, -8.1); at (1.518, 0.942, 0.173)
H18: force (6.4, -15.3, -13.1); at (0.138, 0.494, 2.158)
H19: force (8.0, 25.1, 3.4); at (0.242, -1.305, 1.705)
H20: force (8.3, -53.8, 53.3); at (2.380, -1.213, 2.972)
H21: force (-7.2, -0.9, -2.2); at (2.681, 0.451, 2.639)
H22: force (6.1, -34.6, -7.6); at (2.603, -1.853, 0.603)
H23: force (-7.5, -16.6, 0.8); at (3.663, -0.358, 0.493)
H24: force (-35.0, -45.3, -10.9); at (-0.915, 3.579, -1.791)
H25: force (-14.6, -11.6, -32.3); at (-1.855, 2.291, -2.740)
H26: force (17.4, -7.8, -35.4); at (-2.277, 2.656, -0.970)

Bond to hydrogen, length, relaxed length, force on H away from its neighbour:
C1–H12 1.080 1.090 7.6
C1–H13 1.077 1.085 9.5
C1–H14 1.073 1.086 7.9
C5–H15 1.085 1.093 7.6
C5–H16 1.085 1.094 9.0
C6–H17 1.034 1.090 48.9
C7–H18 1.112 1.086 -19.9
C7–H19 1.128 1.092 -25.9
C8–H20 1.008 1.088 76.0
C8–H21 1.092 1.089 -4.6
C9–H22 1.046 1.091 34.6
C9–H23 1.104 1.088 -13.8
C11–H24 1.188 1.085 -56.6
C11–H25 1.042 1.087 37.1
C11–H26 1.151 1.087 -38.2